Bond lengths and angles, computed (gas phase, atoms numbered as in the SMILES, hydrogens last):

CC(=O)N[C@@]1(C)[C@H](C)c2ccc(S(C)(=O)=O)cc2N(CO)[C@@H]1NN

bond     length (Å)
C1-C2    1.510
C2=O3    1.221
C2-N4    1.361
N4-C5    1.467
C5-C6    1.526
C5-C7    1.541
C7-C8    1.532
C7-C9    1.514
C9:C10   1.393
C10:C11  1.387
C11:C12  1.390
C12-S13  1.765
S13-C14  1.769
S13=O15  1.433
S13=O16  1.434
C12:C17  1.387
C17:C18  1.404
C18-N19  1.386
N19-C20  1.439
C20-O21  1.404
N19-C22  1.435
C22-N23  1.468
N23-N24  1.434
C22-C5   1.548
C18:C9   1.409

angle      value (degrees)
C1-C2-O3   121.5
C1-C2-N4   115.0
O3-C2-N4   123.5
C2-N4-C5   125.1
N4-C5-C6   108.6
N4-C5-C7   105.0
N4-C5-C22  107.4
C6-C5-C7   112.2
C6-C5-C22  112.3
C7-C5-C22  110.8
C5-C7-C8   115.8
C5-C7-C9   110.7
C8-C7-C9   110.3
C7-C9-C10  118.8

CC(=O)N[C@]1(C)[C@H](C)c2ccc(S(C)(=O)=O)cc2N(CO)[C@@H]1NN

bond     length (Å)
C1-C2    1.510
C2=O3    1.221
C2-N4    1.358
N4-C5    1.456
C5-C6    1.529
C5-C7    1.544
C7-C8    1.531
C7-C9    1.512
C9:C10   1.395
C10:C11  1.386
C11:C12  1.390
C12-S13  1.763
S13-C14  1.768
S13=O15  1.435
S13=O16  1.433
C12:C17  1.385
C17:C18  1.402
C18-N19  1.395
N19-C20  1.418
C20-O21  1.436
N19-C22  1.450
C22-N23  1.458
N23-N24  1.433
C22-C5   1.542
C18:C9   1.407

angle      value (degrees)
C1-C2-O3   121.6
C1-C2-N4   115.0
O3-C2-N4   123.4
C2-N4-C5   124.1
N4-C5-C6   110.1
N4-C5-C7   112.6
N4-C5-C22  105.1
C6-C5-C7   109.0
C6-C5-C22  107.8
C7-C5-C22  112.1
C5-C7-C8   115.2
C5-C7-C9   110.6
C8-C7-C9   110.5
C7-C9-C10  118.6

CC(=O)N[C@@]1(C)C[C@@H](N(C)[C@@H]2CC[C@@H](S(N)(=O)=O)S2)CN1

bond     length (Å)
C1-C2    1.510
C2=O3    1.223
C2-N4    1.356
N4-C5    1.482
C5-C6    1.516
C5-C7    1.531
C7-C8    1.546
C8-N9    1.467
N9-C10   1.457
N9-C11   1.446
C11-C12  1.530
C12-C13  1.526
C13-C14  1.528
C14-S15  1.790
S15-N16  1.646
S15=O17  1.427
S15=O18  1.431
C14-S19  1.808
C8-C20   1.537
C20-N21  1.454
N21-C5   1.450
S19-C11  1.869

angle      value (degrees)
C1-C2-O3   121.4
C1-C2-N4   115.9
O3-C2-N4   122.7
C2-N4-C5   122.9
N4-C5-C6   109.7
N4-C5-C7   107.2
N4-C5-N21  112.3
C6-C5-C7   114.3
C6-C5-N21  111.5
C7-C5-N21  101.5
C5-C7-C8   105.3
C7-C8-N9   112.4
C7-C8-C20  103.5
N9-C8-C20  113.4